One bond to hydrogen stretched or pressed: computed positions (Å) and forces (meV/Å, ±9); atoms in the order of the SMILES, hydrogens last

| molecule | bond | relaxed length (Å) | length (Å) | force on H, away from its neighbour (meV/Å) | energy above the relaxed shape (meV) |
| --- | --- | --- | --- | --- | --- |
| NS(=O)(=O)C[C@H]1CO1 | N1–H9 | 1.012 | 1.316 | -5540 | 1147 |

# NS(=O)(=O)C[C@H]1CO1

15
positions, forces
N -2.087 0.625 -0.077 1168 124 4861
S -1.390 -0.605 -0.888 167 115 384
O -1.643 -1.793 -0.142 -9 -82 -35
O -1.780 -0.466 -2.251 -51 33 -33
C 0.371 -0.333 -0.807 26 -2 -48
C 0.867 -0.404 0.605 -9 -26 -23
C 1.914 0.493 1.087 66 -27 31
O 0.544 0.729 1.425 -1 6 47
H -1.674 0.723 1.169 -1495 -341 -5330
H -2.030 1.500 -0.576 159 184 152
H 0.807 -1.124 -1.416 17 -1 3
H 0.584 0.633 -1.263 -14 -11 9
H 0.729 -1.356 1.100 -3 12 -1
H 2.344 1.217 0.407 -11 3 1
H 2.539 0.182 1.914 -10 9 -20